**Calculated acidities (gas phase, 298.15 K, machine-learned potential, ±0.02 eV)**

**C#CCC(O)C(=O)CC=C**

ion formed	atom	deprotonation enthalpy (eV)
C#CCC(O)C(=O)[CH-]C=C	C	14.736
C#CC[C-](O)C(=O)CC=C	C	15.468
C#CCC([O-])C(=O)CC=C	O	15.616
[C-]#CCC(O)C(=O)CC=C	C	15.974

**C#CC(C=CCCO)OC=C**

ion formed	atom	deprotonation enthalpy (eV)
C#CC(C=CCC[O-])OC=C	O	15.793
[C-]#CC(C=CCCO)OC=C	C	15.918

**N#Cc1ccc(CC(=NO)c2ccncc2)cc1**

ion formed	atom	deprotonation enthalpy (eV)
N#Cc1ccc(CC(=N[O-])c2ccncc2)cc1	O	14.490